Reaction thermochemistry (computed, gas phase, 298.15 K, ±3 kJ/mol)

reaction: ΔH (kJ/mol); ΔG (kJ/mol)
- c1cc2nc(OCC3CCOC3)ccc2nn1 + methane (C) ⇌ CC1CCOC1 + COc1ccc2nnccc2n1: 25; 12
- c1cc2nc(OCC3CCOC3)ccc2nn1 + nitric acid (O[N+](=O)[O-]) ⇌ O=[N+]([O-])c1cc2nnccc2nc1OCC1CCOC1 + water (O): -87; -83
- c1cc2nc[nH]c2cn1 + nitric acid (O[N+](=O)[O-]) ⇌ O=[N+]([O-])c1nc2ccncc2[nH]1 + water (O): -101; -95
- c1cc2nc[nH]c2cn1 + nitric acid (O[N+](=O)[O-]) ⇌ O=[N+]([O-])c1cncc2[nH]cnc12 + water (O): -100; -95
- c1cc2nc[nH]c2nn1 + chlorine (ClCl) ⇌ Clc1cc2nc[nH]c2nn1 + hydrogen chloride (Cl): -118; -116
- c1cc2nc[nH]c2nn1 + nitric acid (O[N+](=O)[O-]) ⇌ O=[N+]([O-])c1cnnc2[nH]cnc12 + water (O): -92; -87